Bond lengths and angles, computed (isolated molecules, atoms numbered as in the SMILES, hydrogens last)

**Cc1ccc(C=C=CCCF)cc1**

bond,length (Å)
C1-C2,1.502
C2:C3,1.398
C3:C4,1.385
C4:C5,1.398
C5-C6,1.470
C6=C7,1.314
C7=C8,1.307
C8-C9,1.505
C9-C10,1.512
C10-F11,1.390
C5:C12,1.394
C12:C13,1.391
C13:C2,1.392
C1-H14,1.091
C1-H15,1.089
C1-H16,1.088
C3-H17,1.083
C4-H18,1.082
C6-H19,1.085
C8-H20,1.085
C9-H21,1.090
C9-H22,1.092
C10-H23,1.090
C10-H24,1.089
C12-H25,1.083
C13-H26,1.082

angle,value (degrees)
C1-C2-C3,120.8
C1-C2-C13,121.2
C3-C2-C13,118.0
C2-C3-C4,121.2
C3-C4-C5,120.6
C4-C5-C6,122.1
C4-C5-C12,118.3
C6-C5-C12,119.6
C5-C6-C7,125.0
C6-C7-C8,179.1
C7-C8-C9,123.6
C8-C9-C10,112.2
C9-C10-F11,109.6
C5-C12-C13,120.9

**Nc1ccc(-c2cccc(/C=C/C3CC3)c2)cc1**

bond,length (Å)
N1-C2,1.397
C2:C3,1.396
C3:C4,1.387
C4:C5,1.397
C5-C6,1.477
C6:C7,1.396
C7:C8,1.391
C8:C9,1.387
C9:C10,1.399
C10-C11,1.467
C11=C12,1.339
C12-C13,1.469
C13-C14,1.510
C14-C15,1.497
C10:C16,1.396
C5:C17,1.397
C17:C18,1.387
C18:C2,1.396
C16:C6,1.397
C15-C13,1.511
N1-H19,1.006
N1-H20,1.006
C3-H21,1.083
C4-H22,1.082
C7-H23,1.081
C8-H24,1.081
C9-H25,1.081
C11-H26,1.086
C12-H27,1.086
C13-H28,1.081
C14-H29,1.079
C14-H30,1.080
C15-H31,1.080
C15-H32,1.079
C16-H33,1.083
C17-H34,1.082
C18-H35,1.083

angle,value (degrees)
N1-C2-C3,120.8
N1-C2-C18,120.7
C3-C2-C18,118.5
C2-C3-C4,120.6
C3-C4-C5,121.4
C4-C5-C6,121.3
C4-C5-C17,117.6
C6-C5-C17,121.2
C5-C6-C7,120.9
C5-C6-C16,120.7
C7-C6-C16,118.3
C6-C7-C8,120.3
C7-C8-C9,120.7
C8-C9-C10,120.2

**Nc1ccc(-c2cccc(/C=C\C3CC3)c2)cc1**

bond,length (Å)
N1-C2,1.397
C2:C3,1.396
C3:C4,1.387
C4:C5,1.397
C5-C6,1.477
C6:C7,1.398
C7:C8,1.390
C8:C9,1.389
C9:C10,1.399
C10-C11,1.471
C11=C12,1.342
C12-C13,1.473
C13-C14,1.507
C14-C15,1.498
C10:C16,1.397
C5:C17,1.397
C17:C18,1.387
C18:C2,1.396
C16:C6,1.397
C15-C13,1.514
N1-H19,1.006
N1-H20,1.006
C3-H21,1.083
C4-H22,1.082
C7-H23,1.082
C8-H24,1.081
C9-H25,1.082
C11-H26,1.084
C12-H27,1.086
C13-H28,1.080
C14-H29,1.080
C14-H30,1.079
C15-H31,1.080
C15-H32,1.080
C16-H33,1.081
C17-H34,1.082
C18-H35,1.083

angle,value (degrees)
N1-C2-C3,120.7
N1-C2-C18,120.7
C3-C2-C18,118.5
C2-C3-C4,120.6
C3-C4-C5,121.4
C4-C5-C6,121.5
C4-C5-C17,117.5
C6-C5-C17,120.9
C5-C6-C7,121.1
C5-C6-C16,120.3
C7-C6-C16,118.6
C6-C7-C8,120.4
C7-C8-C9,120.4
C8-C9-C10,120.4